Electron affinities of radicals (computed, isolated molecules, 298.15 K, from a machine-learned potential, ±2 kJ/mol):

| radical | anion | electron affinity (kJ/mol) |
| --- | --- | --- |
| N#Cc1ccc(CP([O])(=O)O)cc1 | N#Cc1ccc(CP(=O)([O-])O)cc1 | 455 |
| [NH]C(=O)c1cccc(S)c1 | [NH-]C(=O)c1cccc(S)c1 | 308 |
| NC(=O)c1cccc([S])c1 | NC(=O)c1cccc([S-])c1 | 256 |